# Bonds broken and formed, computed (gas phase, 298.15 K, bond dissociation enthalpies in kcal/mol, from a machine-learned potential, ±0.6 kcal/mol)

CC(C)c1ncccc1C(F)(F)F + BrBr -> FC(F)(F)c1cccnc1Br + CC(C)Br
Broken: C-C in CC(C)c1ncccc1C(F)(F)F 97.9, Br-Br in BrBr 46.0
Formed: C-Br in FC(F)(F)c1cccnc1Br 74.9, C-Br in CC(C)Br 71.2
ΔH = 143.9 - 146.1 = -2.2 kcal/mol